Computed bonds broken and formed (isolated molecules, 298.15 K, bond dissociation enthalpies in kJ/mol, from a machine-learned potential, ±2 kJ/mol)

C#CCC=NCC=C + Cl -> C=CCN=CCCl + C#C; broken C-C in C#CCC=NCC=C 473.1, Cl-H in Cl 431.1; formed C-Cl in C=CCN=CCCl 301.9, C-H in C#C 557.2; ΔH 904.2 - 859.1 = 45.1 kJ/mol